## Isomers, computed (isolated molecules, 298.15 K)

### C10H11Br (±0.2 kcal/mol)

| isomer | relative enthalpy (kcal/mol) |
| --- | --- |
| CC/C=C\c1cccc(Br)c1 | 1.9 |
| CC/C=C/c1cccc(Br)c1 | 0.0 |

### C12H15NO4 (±0.7 kcal/mol)

| isomer | relative enthalpy (kcal/mol) |
| --- | --- |
| CCCC(=O)C[C@@H](O)c1ccc([N+](=O)[O-])cc1 | 77.7 |
| CC(C)COC(=O)Cc1ccc([N+](=O)[O-])cc1 | 69.2 |
| CC(=O)c1ccccc1O[C@@H]1NCO[C@H]1CO | 41.2 |
| COC(=O)CC(=O)NCc1ccc(OC)cc1 | 14.9 |
| COC(=O)COC(=O)NCCc1ccccc1 | 3.0 |
| Nc1ccc(CC(=O)C[C@@H](O)CC(=O)O)cc1 | 0.0 |

### C7H8S (±0.4 kcal/mol)

| isomer | relative enthalpy (kcal/mol) |
| --- | --- |
| C#CC(=S)CCC=C | 69.8 |
| SC1C=CC=CC=C1 | 33.2 |
| C=Cc1cscc1C | 16.8 |
| C=Cc1ccc(C)s1 | 14.9 |
| Cc1ccc(S)cc1 | 0.0 |

### C9H15N3O4 (±0.3 kcal/mol)

| isomer | relative enthalpy (kcal/mol) |
| --- | --- |
| CO[C@@H]1C[C@@]2([N+](=O)[O-])CCN[C@]12NC(C)=O | 38.3 |
| CO[C@@H]1C[C@]2([N+](=O)[O-])CCN[C@@]12NC(C)=O | 34.0 |
| CO[C@@H]1C[C@@]2([N+](=O)[O-])CCN[C@@]12NC(C)=O | 0.0 |
| CO[C@@H]1C[C@]2([N+](=O)[O-])CCN[C@]12NC(C)=O | 0.0 |

### C8H11N3O2 (±0.2 kcal/mol)

| isomer | relative enthalpy (kcal/mol) |
| --- | --- |
| OCc1cccc(NN/C=N/O)c1 | 3.4 |
| OCc1cccc(NN/C=N\O)c1 | 0.0 |

### C8H7F3O2 (±0.2 kcal/mol)

| isomer | relative enthalpy (kcal/mol) |
| --- | --- |
| C#CC/C(O)=C\C(=O)CC(F)(F)F | 7.9 |
| C#CC/C(O)=C/C(=O)CC(F)(F)F | 0.0 |